Bonds broken and formed (computed, gas phase, 298.15 K, bond dissociation enthalpies in kJ/mol, from a machine-learned potential, ±3 kJ/mol)

CC(=O)OC(Cc1ccc(C)cc1)c1ccco1 + hydrogen bromide, Br -> Cc1ccc(Br)cc1 + CC(=O)OC(C)c1ccco1; broken C-C in CC(=O)OC(Cc1ccc(C)cc1)c1ccco1 442, Br-H in hydrogen bromide, Br 365; formed C-Br in Cc1ccc(Br)cc1 345, C-H in CC(=O)OC(C)c1ccco1 434; ΔH 807 - 779 = 28 kJ/mol

CC(=O)OC(Cc1cccs1)S(C)=O + hydrogen bromide, Br -> 2-bromothiophene, Brc1cccs1 + CC(=O)OC(C)S(C)=O; broken C-C in CC(=O)OC(Cc1cccs1)S(C)=O 458, Br-H in hydrogen bromide, Br 365; formed C-Br in 2-bromothiophene, Brc1cccs1 350, C-H in CC(=O)OC(C)S(C)=O 428; ΔH 823 - 778 = 45 kJ/mol